Electron affinities of radicals (calculated, isolated molecules, 298.15 K, machine-learned potential, ±0.7 kcal/mol):

radical,anion,electron affinity (kcal/mol)
O=C([CH]c1cccc(Cl)c1)C1NCC2CCOC21,O=C([CH-]c1cccc(Cl)c1)C1NCC2CCOC21,58.6
O=C(Cc1cccc(Cl)c1)[C]1NCC2CCOC12,O=C(Cc1cccc(Cl)c1)[C-]1NCC2CCOC12,33.4
O=C(Cc1cccc(Cl)c1)C1[N]CC2CCOC21,O=C(Cc1cccc(Cl)c1)C1[N-]CC2CCOC21,39.9
O=C([CH]Cl)Nc1cccc(F)c1,O=C([CH-]Cl)Nc1cccc(F)c1,50.9
O=C(CCl)[N]c1cccc(F)c1,O=C(CCl)[N-]c1cccc(F)c1,73.0